## Proton affinities, calculated (isolated molecules, 298.15 K, from a machine-learned potential, ±0.6 kcal/mol)

### CC(=O)Oc1cccc2cc(Cl)[nH]c12

{"ion_formed": "CC(=[OH+])Oc1cccc2cc(Cl)[nH]c12", "atom": "O", "proton_affinity_kcal_per_mol": 198.8}

### CC(=O)Oc1cccc2cc(N)[nH]c12

{"ion_formed": "CC(=O)Oc1cccc2cc([NH3+])[nH]c12", "atom": "N", "proton_affinity_kcal_per_mol": 208.0}
{"ion_formed": "CC(=[OH+])Oc1cccc2cc(N)[nH]c12", "atom": "O", "proton_affinity_kcal_per_mol": 203.6}
{"ion_formed": "CC(=O)[OH+]c1cccc2cc(N)[nH]c12", "atom": "O", "proton_affinity_kcal_per_mol": 184.3}

### CC(=O)Oc1cccc2cc(S(C)(=O)=O)[nH]c12

{"ion_formed": "CC(=O)Oc1cccc2cc(S(C)(=O)=[OH+])[nH]c12", "atom": "O", "proton_affinity_kcal_per_mol": 199.3}
{"ion_formed": "CC(=[OH+])Oc1cccc2cc(S(C)(=O)=O)[nH]c12", "atom": "O", "proton_affinity_kcal_per_mol": 196.6}
{"ion_formed": "CC(=O)[OH+]c1cccc2cc(S(C)(=O)=O)[nH]c12", "atom": "O", "proton_affinity_kcal_per_mol": 177.0}

### CC(=O)Oc1cccc2cc(S)[nH]c12

{"ion_formed": "CC(=[OH+])Oc1cccc2cc(S)[nH]c12", "atom": "O", "proton_affinity_kcal_per_mol": 200.1}
{"ion_formed": "CC(=O)Oc1cccc2cc([SH2+])[nH]c12", "atom": "S", "proton_affinity_kcal_per_mol": 187.4}
{"ion_formed": "CC(=O)[OH+]c1cccc2cc(S)[nH]c12", "atom": "O", "proton_affinity_kcal_per_mol": 180.0}